Calculated vibrations (isolated molecules, harmonic)

**O=C(O)N[C@]12CCCC[C@H]1NC[C@H]2S[C@@H](S)C(F)(F)F, C11H17F3N2O2S2**

Frequencies (harmonic, cm-1): 25, 33, 44, 56, 63, 87, 108, 127, 128, 141, 156, 178, 189, 216, 226, 247, 282, 295, 331, 362, 372, 394, 412, 427, 448, 475, 517, 533, 536, 561, 598, 620, 639, 669, 692, 757, 760, 773, 791, 818, 832, 839, 854, 869, 898, 934, 958, 974, 980, 1007, 1019, 1058, 1063, 1081, 1095, 1114, 1125, 1140, 1166, 1180, 1184, 1195, 1206, 1209, 1237, 1260, 1293, 1296, 1310, 1312, 1320, 1342, 1350, 1354, 1364, 1375, 1383, 1394, 1401, 1419, 1476, 1483, 1490, 1497, 1510, 1519, 1571, 1792, 2722, 3018, 3028, 3038, 3039, 3045, 3067, 3083, 3084, 3084, 3089, 3093, 3101, 3102, 3547, 3642, 3812
Zero-point energy: 762 kJ/mol
Entropy at 298.15 K (vibrations below 60 cm^-1 counted as 60): 614.7 J/(mol K)
Rotational constants (GHz): 0.460, 0.205, 0.193

**O=C(O)N[C@]12CCCC[C@H]1NC[C@@H]2S[C@@H](S)C(F)(F)F, C11H17F3N2O2S2**

Frequencies (harmonic, cm-1): 23, 29, 50, 59, 73, 90, 104, 123, 142, 150, 174, 205, 214, 224, 242, 258, 288, 315, 328, 363, 370, 385, 394, 413, 426, 472, 518, 527, 541, 559, 589, 620, 648, 677, 712, 720, 735, 784, 787, 808, 842, 852, 871, 884, 902, 941, 951, 966, 977, 1006, 1011, 1053, 1065, 1076, 1090, 1121, 1124, 1141, 1174, 1182, 1187, 1195, 1200, 1223, 1241, 1257, 1276, 1290, 1296, 1306, 1314, 1336, 1340, 1358, 1370, 1377, 1384, 1393, 1405, 1412, 1450, 1485, 1487, 1494, 1505, 1521, 1567, 1794, 2678, 2952, 3014, 3028, 3029, 3045, 3052, 3070, 3070, 3074, 3084, 3095, 3106, 3114, 3575, 3646, 3817
Zero-point energy: 761 kJ/mol
Entropy at 298.15 K (vibrations below 60 cm^-1 counted as 60): 609.7 J/(mol K)
Rotational constants (GHz): 0.511, 0.183, 0.163

**COC/C=C/[C@H]1C[C@H]1C(C)(C)C, C11H20O**

Frequencies (harmonic, cm-1): 28, 39, 62, 87, 115, 152, 210, 223, 246, 259, 267, 287, 313, 326, 365, 377, 393, 408, 436, 490, 549, 605, 691, 832, 841, 849, 880, 944, 946, 951, 960, 969, 991, 1003, 1006, 1042, 1061, 1064, 1093, 1116, 1147, 1154, 1184, 1200, 1219, 1234, 1244, 1259, 1278, 1315, 1324, 1335, 1387, 1398, 1399, 1409, 1424, 1436, 1474, 1486, 1490, 1494, 1495, 1498, 1503, 1509, 1516, 1518, 1529, 1713, 2987, 2992, 3022, 3024, 3036, 3057, 3090, 3098, 3100, 3103, 3104, 3106, 3122, 3126, 3139, 3139, 3145, 3150, 3159, 3228
Zero-point energy: 759 kJ/mol
Entropy at 298.15 K (vibrations below 60 cm^-1 counted as 60): 494.0 J/(mol K)
Rotational constants (GHz): 1.470, 0.492, 0.415

**COC/C=C/[C@H]1C[C@@H]1C(C)(C)C, C11H20O**

Frequencies (harmonic, cm-1): 28, 44, 67, 74, 112, 141, 189, 226, 229, 248, 264, 280, 284, 310, 347, 357, 372, 423, 437, 493, 513, 555, 714, 815, 847, 880, 921, 945, 948, 952, 960, 982, 986, 1000, 1015, 1040, 1057, 1066, 1110, 1120, 1135, 1168, 1183, 1210, 1226, 1230, 1238, 1256, 1264, 1288, 1312, 1325, 1361, 1399, 1402, 1412, 1428, 1445, 1479, 1487, 1491, 1492, 1499, 1505, 1510, 1511, 1515, 1522, 1526, 1727, 2966, 2991, 3007, 3022, 3025, 3035, 3044, 3098, 3102, 3103, 3104, 3108, 3113, 3122, 3124, 3140, 3143, 3155, 3167, 3233
Zero-point energy: 758 kJ/mol
Entropy at 298.15 K (vibrations below 60 cm^-1 counted as 60): 501.5 J/(mol K)
Rotational constants (GHz): 2.046, 0.316, 0.298

**COC/C=C\[C@H]1C[C@H]1C(C)(C)C, C11H20O**

Frequencies (harmonic, cm-1): 29, 48, 63, 86, 115, 151, 224, 234, 244, 256, 259, 288, 300, 322, 337, 368, 391, 423, 476, 492, 603, 614, 693, 765, 823, 844, 875, 944, 950, 958, 964, 988, 1000, 1004, 1015, 1033, 1059, 1069, 1074, 1119, 1147, 1163, 1178, 1190, 1224, 1231, 1240, 1257, 1259, 1285, 1322, 1353, 1397, 1398, 1399, 1411, 1433, 1458, 1480, 1486, 1492, 1494, 1499, 1502, 1509, 1513, 1515, 1523, 1530, 1705, 2968, 2990, 3019, 3022, 3023, 3036, 3044, 3091, 3099, 3100, 3105, 3110, 3121, 3135, 3140, 3140, 3148, 3155, 3177, 3228
Zero-point energy: 759 kJ/mol
Entropy at 298.15 K (vibrations below 60 cm^-1 counted as 60): 493.1 J/(mol K)
Rotational constants (GHz): 1.345, 0.554, 0.465

**O=C(CCCl)c1ccco1, C7H7ClO2**

Frequencies (harmonic, cm-1): 51, 68, 87, 106, 182, 226, 262, 373, 502, 535, 608, 659, 706, 770, 783, 832, 854, 898, 905, 920, 1018, 1025, 1034, 1096, 1113, 1158, 1187, 1250, 1262, 1305, 1310, 1392, 1423, 1463, 1500, 1515, 1620, 1734, 3057, 3097, 3114, 3176, 3265, 3277, 3291
Zero-point energy: 335 kJ/mol
Entropy at 298.15 K (vibrations below 60 cm^-1 counted as 60): 412.4 J/(mol K)
Rotational constants (GHz): 3.189, 0.488, 0.425